Computed deprotonation enthalpies (isolated molecules, 298.15 K, from a machine-learned potential, ±1.9 kJ/mol):

CN=C(CC(=O)O)OC

ion formed,atom,deprotonation enthalpy (kJ/mol)
CN=C(CC(=O)[O-])OC,O,1413
CN=C([CH-]C(=O)O)OC,C,1443

N#CC1CCC(N)C1

ion formed,atom,deprotonation enthalpy (kJ/mol)
N#C[C-]1CCC(N)C1,C,1565
N#CC1CCC([NH-])C1,N,1600

N#CCNC(=O)CN

ion formed,atom,deprotonation enthalpy (kJ/mol)
N#CC[N-]C(=O)CN,N,1434
N#C[CH-]NC(=O)CN,C,1502
N#CCNC(=O)[CH-]N,C,1529

NCC1CCCC(O)N1

ion formed,atom,deprotonation enthalpy (kJ/mol)
NCC1CCCC([O-])N1,O,1540
NCC1CCCC(O)[N-]1,N,1574
[NH-]CC1CCCC(O)N1,N,1623

NC(=O)C1C=N1

ion formed,atom,deprotonation enthalpy (kJ/mol)
[NH-]C(=O)C1C=N1,N,1499